Computed reaction enthalpies from bond strengths (gas phase, 298.15 K, bond dissociation enthalpies in kJ/mol, machine-learned potential, ±2 kJ/mol)

C1CC2CCC2CN1 + water (O) → OC1NCCC2CCC21 + hydrogen ([H][H]): ΔH 52 kJ/mol
  broken: C-H in C1CC2CCC2CN1 378, O-H in water (O) 496
  formed: C-O in OC1NCCC2CCC21 387, H-H in hydrogen ([H][H]) 435

C1CC2CCC2NCO1 + chlorine (ClCl) → hydrogen chloride (Cl) + ClC1COCNC2CCC12: ΔH -126 kJ/mol
  broken: H-C in C1CC2CCC2NCO1 413, Cl-Cl in chlorine (ClCl) 242
  formed: H-Cl in hydrogen chloride (Cl) 431, C-Cl in ClC1COCNC2CCC12 350